Reaction thermochemistry, computed (isolated molecules, 298.15 K, machine-learned potential, ±2 kJ/mol)

| reaction | type | heat of reaction (kJ/mol) |
| --- | --- | --- |
| CSC(O)C(C)=O + [H][H] (hydrogen) → CSC(O)C(C)O | hydrogenation of the C=O bond | -61.2 |
| CSC(O)C(C)=O + NO (hydroxylamine) → CSC(O)C(C)=NO + O (water) | oxime formation | -40.4 |
| CSC(O)C(C)=O + ClCl (chlorine) → CC(=O)C(O)SCCl + Cl (hydrogen chloride) | chlorination of a saturated carbon | -112.3 |
| CSC(O)C(C)=O + C#N (hydrogen cyanide) → CSC(O)C(C)(O)C#N | addition of hydrogen cyanide to the carbonyl group | -41.8 |